**Conformers of COC(CC(=O)O)(OC)C1CCC1 (calculated, isolated molecules, atoms numbered as in the SMILES, hydrogens last, ±0.4 kJ/mol)**

conformer: shape, relative energy (kJ/mol)
1: C1-O2-C3-C4 -54°; O2-C3-C4-C5 -172°; C3-C4-C5-O6 130°; C4-C5-O7-H19 7°; O2-C3-O8-C9 65°; hydrogen bond O7-H···O8 1.84 Å, 0.0
2: C1-O2-C3-C4 60°; O2-C3-C4-C5 -96°; C3-C4-C5-O6 83°; C4-C5-O7-H19 179°; O2-C3-O8-C9 -61°, 10.8
3: C1-O2-C3-C4 53°; O2-C3-C4-C5 173°; C3-C4-C5-O6 -128°; C4-C5-O7-H19 -9°; O2-C3-O8-C9 -54°; hydrogen bond O7-H···O8 1.84 Å, 12.0
4: C1-O2-C3-C4 179°; O2-C3-C4-C5 171°; C3-C4-C5-O6 -55°; C4-C5-O7-H19 177°; O2-C3-O8-C9 -59°, 13.4